Bonds broken and formed (calculated, gas phase, 298.15 K, bond dissociation enthalpies in kcal/mol, machine-learned potential, ±0.4 kcal/mol):

C#CC=NCCC#N + S → N#CCCN=CS + C#C: ΔH 3.5 kcal/mol
  broken: C-C in C#CC=NCCC#N 123.9, S-H in S 90.9
  formed: C-S in N#CCCN=CS 78.1, C-H in C#C 133.2

C#CC=NCF + Br → C#CBr + C=NCF: ΔH 17.6 kcal/mol
  broken: C-C in C#CC=NCF 125.8, Br-H in Br 87.2
  formed: C-Br in C#CBr 95.3, C-H in C=NCF 100.1

C#CCC=NC + ClCl → CN=CCCl + C#CCl: ΔH -11.0 kcal/mol
  broken: C-C in C#CCC=NC 112.9, Cl-Cl in ClCl 57.8
  formed: C-Cl in CN=CCCl 72.1, C-Cl in C#CCl 109.6

C#CCN=CCCl + [H][H] → Cl + C#CCN=CC: ΔH -18.2 kcal/mol
  broken: Cl-C in C#CCN=CCCl 72.2, H-H in [H][H] 104.1
  formed: Cl-H in Cl 103.0, C-H in C#CCN=CC 91.5